**Computed reaction thermochemistry (gas phase, 298.15 K, ±3 kJ/mol)**

{"reaction": "C#Cc1cccc2cc(OC)[nH]c12 + ClCl -> C#Cc1ccc(Cl)c2cc(OC)[nH]c12 + Cl", "delta_h_kj_per_mol": -127}
{"reaction": "C#Cc1cccc2cc(OC)[nH]c12 + O[N+](=O)[O-] -> C#Cc1c([N+](=O)[O-])ccc2cc(OC)[nH]c12 + O", "delta_h_kj_per_mol": -117}
{"reaction": "C#Cc1cccc2cc(OC)[nH]c12 + ClCl -> C#Cc1cccc2cc(OCCl)[nH]c12 + Cl", "delta_h_kj_per_mol": -121}
{"reaction": "C#Cc1cccc2cc(OC)[nH]c12 + ClCl -> C#Cc1cccc2c(Cl)c(OC)[nH]c12 + Cl", "delta_h_kj_per_mol": -102}
{"reaction": "C#Cc1cccc2cc(OC)[nH]c12 + [H][H] -> C=Cc1cccc2cc(OC)[nH]c12", "delta_h_kj_per_mol": -164}
{"reaction": "C#Cc1cccc2cc(OC)[nH]c12 + O[N+](=O)[O-] -> C#Cc1cc([N+](=O)[O-])cc2cc(OC)[nH]c12 + O", "delta_h_kj_per_mol": -134}